# Conformers of O=C(CCO)CCC(=O)c1ccc(F)cc1, calculated (gas phase, atoms numbered as in the SMILES, hydrogens last, ±0.1 kcal/mol)

conformer: shape, relative energy (kcal/mol)
1: O1-C2-C3-C4 -84°; C2-C3-C4-O5 -67°; C3-C4-O5-H21 77°; O1-C2-C6-C7 20°; C2-C6-C7-C8 67°; hydrogen bond O5-H···O9 1.93 Å, 0.00
2: O1-C2-C3-C4 -9°; C2-C3-C4-O5 64°; C3-C4-O5-H21 -65°; O1-C2-C6-C7 -6°; C2-C6-C7-C8 178°; hydrogen bond O5-H···O1 2.14 Å, 2.18
3: O1-C2-C3-C4 2°; C2-C3-C4-O5 -63°; C3-C4-O5-H21 68°; O1-C2-C6-C7 1°; C2-C6-C7-C8 177°; hydrogen bond O5-H···O1 2.18 Å, 2.23
4: O1-C2-C3-C4 -4°; C2-C3-C4-O5 -179°; C3-C4-O5-H21 -178°; O1-C2-C6-C7 -30°; C2-C6-C7-C8 -65°, 3.61
5: O1-C2-C3-C4 -64°; C2-C3-C4-O5 -64°; C3-C4-O5-H21 173°; O1-C2-C6-C7 -14°; C2-C6-C7-C8 -72°, 3.70